Heats of reaction, computed (gas phase, 298.15 K, ±2 kJ/mol):

reaction: type; reaction enthalpy (kJ/mol)
- CS(=O)(=O)CC=NCCl + Cl -> CN=CCS(C)(=O)=O + ClCl: reverse of the chlorination of a saturated carbon; 115
- CC=NC + CS(C)(=O)=O -> CN=CCS(C)(=O)=O + C: reverse of the exchange of groups with methane; -10